**Computed proton affinities of OCc1cccc(NCc2ccccc2)c1 (isolated molecules, 298.15 K, machine-learned potential, ±0.6 kcal/mol)**

ion formed,atom,proton affinity (kcal/mol)
OCc1cccc([NH2+]Cc2ccccc2)c1,N,226.0
[OH2+]Cc1cccc(NCc2ccccc2)c1,O,203.6